**Bond dissociation enthalpies, computed (gas phase, 298.15 K, ±0.5 kcal/mol)**

Sc1ccc(Cl)cc1

| bond | radicals formed | bond dissociation enthalpy (kcal/mol) |
| --- | --- | --- |
| C-S | sulfanyl radical ([SH]) + Clc1cc[c]cc1 | 87.8 |
| C-Cl | Sc1cc[c]cc1 + chlorine atom ([Cl]) | 97.1 |
| S-H | [S]c1ccc(Cl)cc1 + hydrogen atom ([H]) | 80.0 |
| C-H | Sc1[c]cc(Cl)cc1 + hydrogen atom ([H]) | 113.0 |
| C-H | Sc1c[c]c(Cl)cc1 + hydrogen atom ([H]) | 114.4 |

[N-]=[N+]=Cc1ccc(CO)cc1

| bond | radicals formed | bond dissociation enthalpy (kcal/mol) |
| --- | --- | --- |
| C-C | [CH]=[N+]=[N-] + OCc1cc[c]cc1 | 104.3 |
| C-C | [N-]=[N+]=Cc1cc[c]cc1 + [CH2]O | 99.8 |
| C-O | [CH2]c1ccc(C=[N+]=[N-])cc1 + hydroxyl radical ([OH]) | 79.5 |
| C-H | [N-]=[N+]=[C]c1ccc(CO)cc1 + hydrogen atom ([H]) | 93.9 |
| C-H | [N-]=[N+]=Cc1[c]cc(CO)cc1 + hydrogen atom ([H]) | 113.0 |
| C-H | [N-]=[N+]=Cc1c[c]c(CO)cc1 + hydrogen atom ([H]) | 113.2 |
| C-H | [N-]=[N+]=Cc1ccc([CH]O)cc1 + hydrogen atom ([H]) | 81.9 |
| O-H | [N-]=[N+]=Cc1ccc(C[O])cc1 + hydrogen atom ([H]) | 105.2 |

[N-]=[N+]=Nc1ccc(O)cc1

| bond | radicals formed | bond dissociation enthalpy (kcal/mol) |
| --- | --- | --- |
| C-N | [N]=[N+]=[N-] + Oc1cc[c]cc1 | 88.6 |
| C-O | [N-]=[N+]=Nc1cc[c]cc1 + hydroxyl radical ([OH]) | 111.4 |
| C-H | [N-]=[N+]=Nc1[c]cc(O)cc1 + hydrogen atom ([H]) | 113.8 |
| C-H | [N-]=[N+]=Nc1c[c]c(O)cc1 + hydrogen atom ([H]) | 115.0 |
| O-H | [N-]=[N+]=Nc1ccc([O])cc1 + hydrogen atom ([H]) | 84.3 |

[N-]=[N+]=Nc1ccc(S)cc1

| bond | radicals formed | bond dissociation enthalpy (kcal/mol) |
| --- | --- | --- |
| C-N | [N]=[N+]=[N-] + Sc1cc[c]cc1 | 88.6 |
| C-S | [N-]=[N+]=Nc1cc[c]cc1 + sulfanyl radical ([SH]) | 88.0 |
| C-H | [N-]=[N+]=Nc1[c]cc(S)cc1 + hydrogen atom ([H]) | 113.8 |
| C-H | [N-]=[N+]=Nc1c[c]c(S)cc1 + hydrogen atom ([H]) | 113.0 |
| S-H | [N-]=[N+]=Nc1ccc([S])cc1 + hydrogen atom ([H]) | 78.9 |

[SiH3]c1ccc(-c2ccncc2)cc1

| bond | radicals formed | bond dissociation enthalpy (kcal/mol) |
| --- | --- | --- |
| C-Si | [SiH3] + [c]1ccc(-c2ccncc2)cc1 | 98.1 |
| C-C | [SiH3]c1cc[c]cc1 + [c]1ccncc1 | 117.5 |
| Si-H | [SiH2]c1ccc(-c2ccncc2)cc1 + hydrogen atom ([H]) | 90.0 |
| C-H | [SiH3]c1[c]cc(-c2ccncc2)cc1 + hydrogen atom ([H]) | 111.6 |
| C-H | [SiH3]c1c[c]c(-c2ccncc2)cc1 + hydrogen atom ([H]) | 112.4 |
| C-H | [SiH3]c1ccc(-c2[c]cncc2)cc1 + hydrogen atom ([H]) | 113.1 |
| C-H | [SiH3]c1ccc(-c2c[c]ncc2)cc1 + hydrogen atom ([H]) | 107.4 |

C#Cc1cccc(C(C)=O)c1

| bond | radicals formed | bond dissociation enthalpy (kcal/mol) |
| --- | --- | --- |
| C-C | [C]#C + CC(=O)c1c[c]ccc1 | 139.5 |
| C-C | C#Cc1c[c]ccc1 + acetyl radical (C[C]=O) | 97.8 |
| C-C | C#Cc1cccc([C]=O)c1 + methyl radical ([CH3]) | 85.4 |
| C-H | [C]#Cc1cccc(C(C)=O)c1 + hydrogen atom ([H]) | 131.2 |
| C-H | C#Cc1[c]ccc(C(C)=O)c1 + hydrogen atom ([H]) | 114.1 |
| C-H | C#Cc1c[c]cc(C(C)=O)c1 + hydrogen atom ([H]) | 112.9 |
| C-H | C#Cc1cc[c]c(C(C)=O)c1 + hydrogen atom ([H]) | 112.4 |
| C-H | C#Cc1cccc(C([CH2])=O)c1 + hydrogen atom ([H]) | 96.7 |
| C-H | C#Cc1[c]c(C(C)=O)ccc1 + hydrogen atom ([H]) | 113.1 |

C#Cc1cccc(C2CC2)c1

| bond | radicals formed | bond dissociation enthalpy (kcal/mol) |
| --- | --- | --- |
| C-C | [C]#C + [c]1cccc(C2CC2)c1 | 139.7 |
| C-C | C#Cc1c[c]ccc1 + [CH]1CC1 | 112.9 |
| C-H | [C]#Cc1cccc(C2CC2)c1 + hydrogen atom ([H]) | 130.4 |
| C-H | C#Cc1[c]ccc(C2CC2)c1 + hydrogen atom ([H]) | 114.3 |
| C-H | C#Cc1c[c]cc(C2CC2)c1 + hydrogen atom ([H]) | 112.7 |
| C-H | C#Cc1cc[c]c(C2CC2)c1 + hydrogen atom ([H]) | 112.4 |
| C-H | C#Cc1cccc([C]2CC2)c1 + hydrogen atom ([H]) | 97.9 |
| C-H | C#Cc1cccc(C2[CH]C2)c1 + hydrogen atom ([H]) | 108.3 |
| C-H | C#Cc1[c]c(C2CC2)ccc1 + hydrogen atom ([H]) | 113.3 |

C#Cc1cccc(O)c1

| bond | radicals formed | bond dissociation enthalpy (kcal/mol) |
| --- | --- | --- |
| C-C | [C]#C + Oc1c[c]ccc1 | 139.6 |
| C-O | C#Cc1c[c]ccc1 + hydroxyl radical ([OH]) | 111.5 |
| C-H | [C]#Cc1cccc(O)c1 + hydrogen atom ([H]) | 130.7 |
| C-H | C#Cc1[c]ccc(O)c1 + hydrogen atom ([H]) | 115.0 |
| C-H | C#Cc1c[c]cc(O)c1 + hydrogen atom ([H]) | 113.0 |
| C-H | C#Cc1cc[c]c(O)c1 + hydrogen atom ([H]) | 113.7 |
| O-H | C#Cc1cccc([O])c1 + hydrogen atom ([H]) | 88.6 |
| C-H | C#Cc1[c]c(O)ccc1 + hydrogen atom ([H]) | 114.6 |